**Calculated conformers (isolated molecules, atoms numbered as in the SMILES, hydrogens last, from a machine-learned potential, ±0.004 eV)**

O=C[C@@H]1[C@@H]2[C@H](C[C@H]1NO)[C@H]1CCC[C@]21CC(=O)C1CCCC1:

| conformer | shape | energy above the lowest (eV) |
| --- | --- | --- |
| 1 | O1-C2-C3-C4 129°; C6-C7-N8-O9 72°; C7-N8-O9-H31 -127°; C13-C14-C15-C16 -76°; C14-C15-C16-O17 -14° | 0.000 |
| 2 | O1-C2-C3-C4 135°; C6-C7-N8-O9 -68°; C7-N8-O9-H31 125°; C13-C14-C15-C16 -81°; C14-C15-C16-O17 5° | 0.023 |
| 3 | O1-C2-C3-C4 134°; C6-C7-N8-O9 -69°; C7-N8-O9-H31 125°; C13-C14-C15-C16 -76°; C14-C15-C16-O17 -12° | 0.024 |
| 4 | O1-C2-C3-C4 -124°; C6-C7-N8-O9 -167°; C7-N8-O9-H31 -116°; C13-C14-C15-C16 -75°; C14-C15-C16-O17 -22° | 0.108 |
| 5 | O1-C2-C3-C4 132°; C6-C7-N8-O9 -68°; C7-N8-O9-H31 125°; C13-C14-C15-C16 -100°; C14-C15-C16-O17 -123° | 0.113 |

O=C[C@@H]1[C@H](SCC(F)(F)F)CN(CF)[C@H]1O:

| conformer | shape | energy above the lowest (eV) |
| --- | --- | --- |
| 1 | O1-C2-C3-C4 -113°; C3-C4-S5-C6 59°; C4-S5-C6-C7 77°; S5-C6-C7-F8 -63°; C11-N12-C13-F14 70° | 0.000 |
| 2 | O1-C2-C3-C4 -157°; C3-C4-S5-C6 144°; C4-S5-C6-C7 79°; S5-C6-C7-F8 179°; C11-N12-C13-F14 70° | 0.093 |
| 3 | O1-C2-C3-C4 126°; C3-C4-S5-C6 174°; C4-S5-C6-C7 -85°; S5-C6-C7-F8 61°; C11-N12-C13-F14 70° | 0.106 |
| 4 | O1-C2-C3-C4 139°; C3-C4-S5-C6 -167°; C4-S5-C6-C7 -74°; S5-C6-C7-F8 -178°; C11-N12-C13-F14 -59° | 0.165 |
| 5 | O1-C2-C3-C4 -91°; C3-C4-S5-C6 81°; C4-S5-C6-C7 85°; S5-C6-C7-F8 61°; C11-N12-C13-F14 55° | 0.198 |

O=C[C@H]1[C@@H](O)N(CF)C[C@H]1SCC(F)(F)F:

| conformer | shape | energy above the lowest (eV) |
| --- | --- | --- |
| 1 | O1-C2-C3-C4 -18°; C3-C4-O5-H20 47°; C4-N6-C7-F8 -66°; C9-C10-S11-C12 48°; C10-S11-C12-C13 -116°; hydrogen bond O5-H···O1 1.93 Å | 0.000 |
| 2 | O1-C2-C3-C4 -12°; C3-C4-O5-H20 61°; C4-N6-C7-F8 -71°; C9-C10-S11-C12 -78°; C10-S11-C12-C13 99°; hydrogen bond O5-H···O1 2.05 Å | 0.023 |
| 3 | O1-C2-C3-C4 -13°; C3-C4-O5-H20 61°; C4-N6-C7-F8 -70°; C9-C10-S11-C12 -104°; C10-S11-C12-C13 80°; hydrogen bond O5-H···O1 2.06 Å | 0.035 |
| 4 | O1-C2-C3-C4 109°; C3-C4-O5-H20 162°; C4-N6-C7-F8 64°; C9-C10-S11-C12 -136°; C10-S11-C12-C13 -75° | 0.061 |
| 5 | O1-C2-C3-C4 148°; C3-C4-O5-H20 161°; C4-N6-C7-F8 64°; C9-C10-S11-C12 -158°; C10-S11-C12-C13 175° | 0.063 |

O=C[C@@H]1[C@@H]2[C@@H](CC[C@@H](C(=O)O)N2B(O)O)CCN1/C(=N/O)C(=O)O:

| conformer | shape | energy above the lowest (eV) |
| --- | --- | --- |
| 1 | O1-C2-C3-C4 61°; C7-C8-C9-O10 -43°; C8-C9-O11-H34 176°; C8-N12-B13-O14 -8°; N12-B13-O14-H35 -178°; hydrogen bond O15-H···O1 2.19 Å | 0.000 |
| 2 | O1-C2-C3-C4 -90°; C7-C8-C9-O10 168°; C8-C9-O11-H34 -175°; C8-N12-B13-O14 4°; N12-B13-O14-H35 -161°; C3 on C4 axial; C16 on C5 equatorial; C9 on C8 equatorial; B13 on N12 axial | 0.179 |
| 3 | O1-C2-C3-C4 62°; C7-C8-C9-O10 -150°; C8-C9-O11-H34 -180°; C8-N12-B13-O14 -165°; N12-B13-O14-H35 25°; C3 on C4 axial; C16 on C5 equatorial; C9 on C8 equatorial; B13 on N12 equatorial; hydrogen bond O14-H···O1 2.05 Å; hydrogen bond O21-H···O23 1.76 Å | 0.238 |
| 4 | O1-C2-C3-C4 4°; C7-C8-C9-O10 65°; C8-C9-O11-H34 -13°; C8-N12-B13-O14 -177°; N12-B13-O14-H35 177°; C3 on C4 axial; C16 on C5 equatorial; C9 on C8 equatorial; B13 on N12 equatorial | 0.253 |
| 5 | O1-C2-C3-C4 99°; C7-C8-C9-O10 -179°; C8-C9-O11-H34 -177°; C8-N12-B13-O14 176°; N12-B13-O14-H35 -177°; C3 on C4 axial; C16 on C5 equatorial; C9 on C8 equatorial; B13 on N12 axial | 0.356 |